**Conformers of CO[C@H]1CC[C@H]2[C@H](CN1)SC[C@H](CN)[C@]2(Cl)C(N)=O, calculated (gas phase, atoms numbered as in the SMILES, hydrogens last, ±0.004 eV)**

conformer: shape | energy above the lowest (eV)
1: C1-O2-C3-C4 71°; C11-C12-C13-N14 52°; C12-C13-N14-H38 -86°; C12-C15-C17-N18 79°; C15-C17-N18-H40 179°; C5 on C6 equatorial; C8 on C7 equatorial; C13 on C12 axial; Cl16 on C15 axial; C17 on C15 equatorial | 0.000
2: C1-O2-C3-C4 -74°; C11-C12-C13-N14 -74°; C12-C13-N14-H38 46°; C12-C15-C17-N18 86°; C15-C17-N18-H40 16°; C5 on C6 equatorial; C8 on C7 equatorial; C13 on C12 axial; Cl16 on C15 axial; C17 on C15 equatorial; hydrogen bond N14-H···O19 2.28 Å | 0.024
3: C1-O2-C3-C4 71°; C11-C12-C13-N14 150°; C12-C13-N14-H38 75°; C12-C15-C17-N18 86°; C15-C17-N18-H40 17°; C5 on C6 equatorial; C8 on C7 equatorial; C13 on C12 axial; Cl16 on C15 axial; C17 on C15 equatorial; hydrogen bond N14-H···O19 2.26 Å | 0.059
4: C1-O2-C3-C4 157°; C11-C12-C13-N14 -79°; C12-C13-N14-H38 174°; C12-C15-C17-N18 -85°; C15-C17-N18-H40 171°; C5 on C6 equatorial; C8 on C7 equatorial; C13 on C12 axial; Cl16 on C15 axial; C17 on C15 equatorial; hydrogen bond N18-H···N14 2.02 Å | 0.060
5: C1-O2-C3-C4 74°; C11-C12-C13-N14 67°; C12-C13-N14-H38 -169°; C12-C15-C17-N18 112°; C15-C17-N18-H40 3° | 0.087